# Enthalpies of homolysis, calculated (gas phase, 298.15 K, from a machine-learned potential, ±2 kJ/mol)

## NCC1CCCC(c2ccccc2)C1

bond	radicals formed	enthalpy of homolysis (kJ/mol)
C-H	NCC1CCCC(c2cc[c]cc2)C1 + hydrogen atom, [H]	472.2
C-H	NCC1CCCC(c2c[c]ccc2)C1 + hydrogen atom, [H]	470.1
C-H	NCC1CCCC(c2[c]cccc2)C1 + hydrogen atom, [H]	468.1
C-C	NCC1C[CH]CCC1 + phenyl radical, [c]1ccccc1	426.7
C-H	NCC1[CH]CCC(c2ccccc2)C1 + hydrogen atom, [H]	415.1
C-H	NCC1[CH]C(c2ccccc2)CCC1 + hydrogen atom, [H]	414.7
N-H	[NH]CC1CCCC(c2ccccc2)C1 + hydrogen atom, [H]	414.4
C-H	NCC1CC[CH]C(c2ccccc2)C1 + hydrogen atom, [H]	414.3
C-H	NCC1C[CH]CC(c2ccccc2)C1 + hydrogen atom, [H]	413.8
C-H	NC[C]1CCCC(c2ccccc2)C1 + hydrogen atom, [H]	408.1
C-H	N[CH]C1CCCC(c2ccccc2)C1 + hydrogen atom, [H]	385.9
C-H	NCC1CCC[C](c2ccccc2)C1 + hydrogen atom, [H]	369.8
C-N	amino radical, [NH2] + [CH2]C1CCCC(c2ccccc2)C1	358.9
C-C	[CH2]N + [CH]1CCCC(c2ccccc2)C1	341.0

## CCOCC(C)C

bond	radicals formed	enthalpy of homolysis (kJ/mol)
C-H	[CH2]COCC(C)C + hydrogen atom, [H]	428.9
C-H	[CH2]C(C)COCC + hydrogen atom, [H]	425.6
C-H	CCOC[C](C)C + hydrogen atom, [H]	409.8
C-H	CCO[CH]C(C)C + hydrogen atom, [H]	399.1
C-H	C[CH]OCC(C)C + hydrogen atom, [H]	397.4
C-C	C[CH]COCC + methyl radical, [CH3]	375.2
C-C	methyl radical, [CH3] + [CH2]OCC(C)C	365.0
C-O	CC[O] + [CH2]C(C)C	362.0
C-O	ethyl radical, [CH2]C + CC(C)C[O]	358.4
C-C	[CH2]OCC + isopropyl radical, C[CH]C	356.9

## COCOC(=O)c1cccc(NC(C)=O)c1

bond	radicals formed	enthalpy of homolysis (kJ/mol)
C-H	COCOC(=O)c1[c]ccc(NC(C)=O)c1 + hydrogen atom, [H]	478.5
C-H	COCOC(=O)c1[c]c(NC(C)=O)ccc1 + hydrogen atom, [H]	477.9
C-H	COCOC(=O)c1cc[c]c(NC(C)=O)c1 + hydrogen atom, [H]	474.8
C-H	COCOC(=O)c1c[c]cc(NC(C)=O)c1 + hydrogen atom, [H]	472.1
C-N	COCOC(=O)c1c[c]ccc1 + CC([NH])=O	460.8
C-C	COCO[C]=O + CC(=O)Nc1c[c]ccc1	446.6
C-H	[CH2]C(=O)Nc1cccc(C(=O)OCOC)c1 + hydrogen atom, [H]	410.2
C-H	CO[CH]OC(=O)c1cccc(NC(C)=O)c1 + hydrogen atom, [H]	409.6
C-H	[CH2]OCOC(=O)c1cccc(NC(C)=O)c1 + hydrogen atom, [H]	408.6
N-H	COCOC(=O)c1cccc([N]C(C)=O)c1 + hydrogen atom, [H]	407.7
C-O	COC[O] + CC(=O)Nc1cccc([C]=O)c1	406.9
C-O	[CH2]OC + CC(=O)Nc1cccc(C([O])=O)c1	375.8
C-O	methoxy radical, C[O] + [CH2]OC(=O)c1cccc(NC(C)=O)c1	370.8
C-C	COCOC(=O)c1cccc(N[C]=O)c1 + methyl radical, [CH3]	369.2
C-N	COCOC(=O)c1cccc([NH])c1 + acetyl radical, C[C]=O	350.7
C-O	methyl radical, [CH3] + CC(=O)Nc1cccc(C(=O)OC[O])c1	346.6

## C=CCC(=O)C(O)C(=O)O

bond	radicals formed	enthalpy of homolysis (kJ/mol)
O-H	C=CCC(=O)C(O)C([O])=O + hydrogen atom, [H]	472.9
C-H	[CH]=CCC(=O)C(O)C(=O)O + hydrogen atom, [H]	469.0
C-O	C=CCC(=O)C(O)[C]=O + hydroxyl radical, [OH]	464.1
O-H	C=CCC(=O)C([O])C(=O)O + hydrogen atom, [H]	463.5
C-H	C=[C]CC(=O)C(O)C(=O)O + hydrogen atom, [H]	455.1
C-C	vinyl radical, [CH]=C + [CH2]C(=O)C(O)C(=O)O	393.3
C-O	C=CCC(=O)[CH]C(=O)O + hydroxyl radical, [OH]	371.9
C-H	C=C[CH]C(=O)C(O)C(=O)O + hydrogen atom, [H]	334.1
C-H	C=CCC(=O)[C](O)C(=O)O + hydrogen atom, [H]	322.0
C-C	allyl radical, [CH2]C=C + O=[C]C(O)C(=O)O	311.0
C-C	C=CCC(=O)[CH]O + O=[C]O	307.0
C-C	C=CC[C]=O + O=C(O)[CH]O	290.3